Bonds broken and formed (computed, isolated molecules, 298.15 K, bond dissociation enthalpies in kJ/mol, from a machine-learned potential, ±2 kJ/mol)

O=C1C=CC=CC1S + chlorine (ClCl) -> hydrogen chloride (Cl) + O=C1C=CC=CC1(S)Cl
Broken: H-C in O=C1C=CC=CC1S 256, Cl-Cl in chlorine (ClCl) 242
Formed: H-Cl in hydrogen chloride (Cl) 431, C-Cl in O=C1C=CC=CC1(S)Cl 176
ΔH = 498 - 607 = -109 kJ/mol

O=C1C=CCC(CF)C1 + water (O) -> O=C1C=CCC(O)C1 + fluoromethane (CF)
Broken: C-C in O=C1C=CCC(CF)C1 379, O-H in water (O) 496
Formed: C-O in O=C1C=CCC(O)C1 397, C-H in fluoromethane (CF) 423
ΔH = 875 - 820 = 55 kJ/mol